# Bond dissociation enthalpy by substituent (calculated, isolated molecules, 298.15 K, ±0.5 kcal/mol)

substituent: molecule, product, bond dissociation enthalpy (kcal/mol)
ethyl: CCCC(=O)c1cccc(O)c1, [CH2]CC + O=[C]c1cccc(O)c1, 84.7
methylthio: CSCC(=O)c1cccc(O)c1, [CH2]SC + O=[C]c1cccc(O)c1, 76.8
methylsulfonyl: CS(=O)(=O)CC(=O)c1cccc(O)c1, [CH2]S(C)(=O)=O + O=[C]c1cccc(O)c1, 85.8
mercapto: O=C(CS)c1cccc(O)c1, O=[C]c1cccc(O)c1 + [CH2]S, 77.1
benzyl: O=C(CCc1ccccc1)c1cccc(O)c1, O=[C]c1cccc(O)c1 + [CH2]Cc1ccccc1, 85.5
nitro: O=C(C[N+](=O)[O-])c1cccc(O)c1, O=[C]c1cccc(O)c1 + [CH2][N+](=O)[O-], 80.3
ethynyl: C#CCC(=O)c1cccc(O)c1, C#C[CH2] + O=[C]c1cccc(O)c1, 71.7
formyl: O=CCC(=O)c1cccc(O)c1, [CH2]C=O + O=[C]c1cccc(O)c1, 75.9
cyano: N#CCC(=O)c1cccc(O)c1, [CH2]C#N + O=[C]c1cccc(O)c1, 74.7
methoxy: COCC(=O)c1cccc(O)c1, [CH2]OC + O=[C]c1cccc(O)c1, 78.6
isopropyl: CC(C)CC(=O)c1cccc(O)c1, [CH2]C(C)C + O=[C]c1cccc(O)c1, 84.9
aminomethyl: NCCC(=O)c1cccc(O)c1, [CH2]CN + O=[C]c1cccc(O)c1, 86.3

chloro: NC(C(=O)NCCl)c1cccs1, [NH2] + O=C([CH]c1cccs1)NCCl, 71.4
tert-butyl: CC(C)(C)CNC(=O)C(N)c1cccs1, CC(C)(C)CNC(=O)[CH]c1cccs1 + [NH2], 73.7
phenoxy: NC(C(=O)NCOc1ccccc1)c1cccs1, [NH2] + O=C([CH]c1cccs1)NCOc1ccccc1, 73.0
isopropenyl: C=C(C)CNC(=O)C(N)c1cccs1, C=C(C)CNC(=O)[CH]c1cccs1 + [NH2], 73.3
dimethylamino: CN(C)CNC(=O)C(N)c1cccs1, CN(C)CNC(=O)[CH]c1cccs1 + [NH2], 72.7
H: CNC(=O)C(N)c1cccs1, CNC(=O)[CH]c1cccs1 + [NH2], 72.4

fluoromethyl: O=P(O)(O)OCCF, O=[P](O)O + [O]CCF, 114.3
methoxymethyl: COCCOP(=O)(O)O, COCC[O] + O=[P](O)O, 117.0
difluoromethyl: O=P(O)(O)OCC(F)F, O=[P](O)O + [O]CC(F)F, 112.7
acetamido: CC(=O)NCOP(=O)(O)O, CC(=O)NC[O] + O=[P](O)O, 117.1
acetyl: CC(=O)COP(=O)(O)O, CC(=O)C[O] + O=[P](O)O, 115.5
vinyl: C=CCOP(=O)(O)O, C=CC[O] + O=[P](O)O, 113.0
carbamoyl: NC(=O)COP(=O)(O)O, NC(=O)C[O] + O=[P](O)O, 114.2
methoxy: COCOP(=O)(O)O, COC[O] + O=[P](O)O, 111.0
isopropyl: CC(C)COP(=O)(O)O, CC(C)C[O] + O=[P](O)O, 113.1
2-hydroxyethyl: O=P(O)(O)OCCCO, O=[P](O)O + [O]CCCO, 116.9
2-furyl: O=P(O)(O)OCc1ccco1, O=[P](O)O + [O]Cc1ccco1, 113.5
4-aminophenyl: Nc1ccc(COP(=O)(O)O)cc1, Nc1ccc(C[O])cc1 + O=[P](O)O, 114.3